**Conformers of CC[C@]12CC[C@@H](P(C)C)[C@H]1C[C@H](C)C2 (calculated, isolated molecules, atoms numbered as in the SMILES, hydrogens last, from a machine-learned potential, ±0.1 kcal/mol)**

| conformer | shape | relative energy (kcal/mol) |
| --- | --- | --- |
| 1 | C1-C2-C3-C4 -64°; C5-C6-P7-C8 -74° | 0.00 |
| 2 | C1-C2-C3-C4 64°; C5-C6-P7-C8 -73° | 0.71 |
| 3 | C1-C2-C3-C4 -64°; C5-C6-P7-C8 26° | 1.94 |
| 4 | C1-C2-C3-C4 -70°; C5-C6-P7-C8 -71° | 2.31 |